## Geometry (calculated, gas phase, Å, at the energy minimum)

### Cc1cccc(/C=C\c2cc3cccnc3[nH]2)c1, C16H14N2

Rotational constants (GHz): 0.798, 0.262, 0.217

32
C16H14N2
C -3.2439 -1.3378 -0.1163
C -2.7800 0.0015 -0.6154
C -3.5587 1.1451 -0.4432
C -3.1095 2.3819 -0.8944
C -1.8711 2.4949 -1.5117
C -1.0610 1.3673 -1.6750
C 0.2495 1.4930 -2.3374
C 1.4276 0.9742 -1.9435
C 1.7672 0.2628 -0.7269
C 2.9409 -0.4168 -0.4800
C 2.8598 -0.9395 0.8442
C 3.6666 -1.7104 1.6822
C 3.1741 -2.0051 2.9437
C 1.9135 -1.5330 3.3361
N 1.1115 -0.7944 2.5674
C 1.6078 -0.5285 1.3644
N 0.9719 0.1996 0.4004
C -1.5420 0.1279 -1.2435
H -2.8456 -1.5338 0.8800
H -4.3296 -1.3819 -0.0566
H -2.9021 -2.1381 -0.7702
H -4.5256 1.0642 0.0362
H -3.7280 3.2589 -0.7656
H -1.5223 3.4576 -1.8609
H 0.2560 2.0745 -3.2520
H 2.2766 1.1225 -2.5992
H 3.7529 -0.5207 -1.1795
H 4.6369 -2.0652 1.3633
H 3.7507 -2.5993 3.6373
H 1.5362 -1.7668 4.3229
H 0.0564 0.6009 0.4986
H -0.9367 -0.7556 -1.4056

### Cc1cccc(/C=N/O)c1, C8H9NO

Rotational constants (GHz): 2.744, 0.770, 0.604

19
C8H9NO
C 0.7698 -1.7452 -2.1205
C 0.3632 -0.5230 -1.3466
C 0.1634 0.6981 -1.9974
C -0.2401 1.8219 -1.2900
C -0.4508 1.7422 0.0818
C -0.2536 0.5339 0.7481
C -0.4809 0.4838 2.1925
N -0.3033 -0.5949 2.8525
O -0.5880 -0.3880 4.2071
C 0.1547 -0.5910 0.0249
H 1.3561 -2.4226 -1.5027
H 1.3612 -1.4777 -2.9942
H -0.1082 -2.2902 -2.4689
H 0.3291 0.7645 -3.0648
H -0.3870 2.7607 -1.8050
H -0.7631 2.6163 0.6376
H -0.8085 1.3861 2.7040
H -0.4221 -1.2522 4.5895
H 0.3081 -1.5228 0.5522

### Cc1cccc(/C=N\O)c1, C8H9NO

Rotational constants (GHz): 2.294, 0.978, 0.689

19
C8H9NO
C 0.7383 -0.7812 2.4687
C 0.5704 -0.7037 0.9769
C 1.1345 -1.6741 0.1493
C 0.9592 -1.6177 -1.2279
C 0.2189 -0.5879 -1.7884
C -0.3576 0.3998 -0.9805
C -1.1122 1.4390 -1.6884
N -1.7579 2.4751 -1.2984
O -1.7439 2.6533 0.0886
C -0.1713 0.3280 0.4066
H 1.7262 -1.1545 2.7336
H 0.6061 0.1965 2.9275
H 0.0020 -1.4568 2.9056
H 1.7163 -2.4749 0.5869
H 1.4019 -2.3721 -1.8626
H 0.0850 -0.5402 -2.8610
H -1.1476 1.3371 -2.7669
H -2.2645 3.4530 0.1881
H -0.6040 1.0813 1.0425

### Cc1cccc(/C=N/O)c1NC[C@H]1CCC[C@H]2CCCC[C@H]2C1, C20H30N2O

Rotational constants (GHz): 0.325, 0.185, 0.168

53
C20H30N2O
C -2.1704 -2.9251 1.6788
C -2.6277 -1.5284 1.3659
C -3.1387 -0.7400 2.3902
C -3.6676 0.5252 2.1555
C -3.7024 0.9962 0.8577
C -3.1883 0.2420 -0.2048
C -3.2779 0.8727 -1.5163
N -2.9628 0.3034 -2.6201
O -3.1465 1.1904 -3.6913
C -2.6142 -1.0296 0.0450
N -2.0957 -1.7840 -1.0010
C -0.7470 -2.3509 -0.9302
C 0.3050 -1.4309 -0.3069
C 1.6168 -2.2253 -0.1123
C 2.9100 -1.4549 -0.3751
C 3.1772 -0.2697 0.5520
C 1.9723 0.6239 0.8657
C 2.4167 1.8949 1.6007
C 3.1252 2.8942 0.6889
C 2.2606 3.2463 -0.5168
C 1.8250 1.9887 -1.2605
C 1.0958 1.0173 -0.3355
C 0.4938 -0.1583 -1.1262
H -2.5575 -3.2317 2.6482
H -2.5324 -3.6229 0.9240
H -1.0830 -3.0108 1.7135
H -3.1426 -1.1435 3.3948
H -4.0600 1.1175 2.9688
H -4.1260 1.9689 0.6438
H -3.6455 1.8965 -1.5471
H -2.9211 0.6512 -4.4525
H -2.2562 -1.3285 -1.8878
H -0.4591 -2.5783 -1.9592
H -0.7536 -3.3009 -0.3963
H -0.0786 -1.1374 0.6731
H 1.6049 -3.0818 -0.7945
H 1.6399 -2.6468 0.8968
H 3.7471 -2.1519 -0.2955
H 2.9126 -1.1119 -1.4104
H 3.5567 -0.6400 1.5091
H 3.9857 0.3241 0.1199
H 1.3369 0.0656 1.5582
H 3.0632 1.6257 2.4396
H 1.5321 2.3786 2.0258
H 3.3731 3.7948 1.2530
H 4.0735 2.4768 0.3410
H 1.3682 3.7801 -0.1756
H 2.7974 3.9209 -1.1858
H 1.1742 2.2477 -2.0995
H 2.7021 1.4895 -1.6874
H 0.2507 1.5658 0.1009
H -0.4719 0.1650 -1.5204
H 1.1098 -0.3806 -2.0020

### Cc1cccc(/C=N/O)c1NC[C@H]1CCC[C@@H]2CCCC[C@H]2C1, C20H30N2O

Rotational constants (GHz): 0.455, 0.134, 0.111

53
C20H30N2O
C 2.3449 -0.0289 2.8050
C 3.4413 -0.0942 1.7782
C 4.7567 -0.2665 2.1982
C 5.8011 -0.4201 1.2939
C 5.5184 -0.4177 -0.0594
C 4.2101 -0.2395 -0.5242
C 4.0522 -0.2485 -1.9766
N 2.9233 -0.2637 -2.5804
O 3.1146 -0.2607 -3.9694
C 3.1556 -0.0540 0.3997
N 1.8326 0.1161 -0.0336
C 1.2234 1.4238 0.2275
C -0.2480 1.4498 -0.1805
C -0.4244 1.1519 -1.6802
C -0.7668 -0.2949 -2.0441
C -2.2576 -0.6042 -1.9331
C -2.8547 -0.7510 -0.5336
C -4.3603 -0.9839 -0.6846
C -5.0723 -1.1799 0.6451
C -4.8188 0.0145 1.5524
C -3.3246 0.2305 1.7376
C -2.5617 0.4165 0.4215
C -1.0678 0.5509 0.7420
H 2.6302 -0.5982 3.6880
H 2.1439 0.9940 3.1268
H 1.4198 -0.4397 2.4038
H 4.9586 -0.3045 3.2612
H 6.8141 -0.5559 1.6430
H 6.3133 -0.5512 -0.7814
H 4.9624 -0.2581 -2.5731
H 2.2164 -0.3100 -4.3049
H 1.7775 -0.0763 -1.0257
H 1.3087 1.6527 1.2882
H 1.7620 2.2113 -0.3169
H -0.5776 2.4804 -0.0131
H -1.2173 1.7874 -2.0821
H 0.4903 1.4543 -2.1982
H -0.1860 -0.9990 -1.4448
H -0.4722 -0.4634 -3.0831
H -2.4679 -1.5317 -2.4728
H -2.8079 0.1838 -2.4605
H -2.4192 -1.6466 -0.0693
H -4.5249 -1.8447 -1.3371
H -4.7942 -0.1173 -1.1962
H -4.6984 -2.0873 1.1291
H -6.1420 -1.3225 0.4841
H -5.2621 0.9083 1.1021
H -5.3010 -0.1257 2.5212
H -2.8993 -0.6350 2.2590
H -3.1424 1.0978 2.3764
H -2.9193 1.3435 -0.0489
H -0.6181 -0.4454 0.7692
H -0.9646 0.9528 1.7548

### Cc1cccc(/C=N\O)c1NC[C@H]1CCC[C@H]2CCCC[C@@H]2C1, C20H30N2O

Rotational constants (GHz): 0.399, 0.173, 0.143

53
C20H30N2O
C -1.3237 -4.0215 -2.3260
C -0.0963 -3.2218 -2.6638
C 0.8099 -3.6842 -3.6124
C 1.9593 -2.9660 -3.9238
C 2.2085 -1.7562 -3.2962
C 1.3032 -1.2515 -2.3582
C 1.4200 0.0962 -1.7875
N 2.4504 0.7843 -1.4629
O 3.6534 0.0908 -1.6691
C 0.1560 -1.9956 -2.0293
N -0.7348 -1.4827 -1.0589
C -0.2362 -1.5269 0.3216
C -1.2899 -1.0524 1.3183
C -0.7317 -1.1472 2.7411
C 0.2346 -0.0426 3.1772
C -0.4612 1.2971 3.4329
C -0.6683 2.2087 2.2126
C 0.4647 3.2248 2.0641
C 0.1834 4.2149 0.9389
C -0.0840 3.4963 -0.3788
C -1.1838 2.4525 -0.2201
C -0.8460 1.4565 0.8893
C -1.8719 0.3221 0.9667
H -1.3949 -4.2130 -1.2539
H -2.2382 -3.5084 -2.6315
H -1.3020 -4.9816 -2.8367
H 0.6169 -4.6300 -4.1023
H 2.6547 -3.3481 -4.6571
H 3.0864 -1.1818 -3.5435
H 0.4891 0.6152 -1.5922
H 4.2999 0.7180 -1.3386
H -1.6153 -1.9774 -1.1006
H 0.6621 -0.9128 0.3809
H 0.0660 -2.5468 0.5948
H -2.1169 -1.7715 1.2596
H -1.5691 -1.1478 3.4444
H -0.2405 -2.1184 2.8498
H 0.7015 -0.3687 4.1085
H 1.0504 0.0737 2.4591
H -1.4274 1.0817 3.8968
H 0.1064 1.8605 4.1772
H -1.5911 2.7786 2.3816
H 1.3995 2.6904 1.8606
H 0.6026 3.7593 3.0069
H -0.6940 4.8112 1.2086
H 1.0169 4.9105 0.8279
H 0.8331 2.9966 -0.7058
H -0.3503 4.2152 -1.1556
H -2.1349 2.9423 0.0179
H -1.3358 1.9140 -1.1593
H 0.1287 1.0306 0.6315
H -2.3711 0.2381 -0.0004
H -2.6484 0.5746 1.6959